Bonds broken and formed (computed, gas phase, 298.15 K, bond dissociation enthalpies in kJ/mol, machine-learned potential, ±2 kJ/mol):

COC(=O)C1CC(OC)CO1 + hydrogen, [H][H] -> COC1COC(C=O)C1 + methanol, CO; broken C-O in COC(=O)C1CC(OC)CO1 418.0, H-H in hydrogen, [H][H] 435.4; formed C-H in COC1COC(C=O)C1 381.3, O-H in methanol, CO 438.1; ΔH 853.4 - 819.4 = 34.0 kJ/mol

COc1cccc(C=O)c1C(C)C + chlorine, ClCl -> hydrogen chloride, Cl + COc1cc(Cl)cc(C=O)c1C(C)C; broken H-C in COc1cccc(C=O)c1C(C)C 471.8, Cl-Cl in chlorine, ClCl 242.0; formed H-Cl in hydrogen chloride, Cl 431.1, C-Cl in COc1cc(Cl)cc(C=O)c1C(C)C 404.6; ΔH 713.8 - 835.7 = -121.9 kJ/mol

FCCCCF + bromine, BrBr -> FCBr + FCCCBr; broken C-C in FCCCCF 386.7, Br-Br in bromine, BrBr 192.5; formed C-Br in FCBr 291.9, C-Br in FCCCBr 298.9; ΔH 579.2 - 590.8 = -11.6 kJ/mol